Bonds broken and formed, calculated (gas phase, 298.15 K, bond dissociation enthalpies in kcal/mol, from a machine-learned potential, ±0.5 kcal/mol)

OCn1ncnn1 + hydrogen peroxide (OO) → water (O) + OCn1nnc(O)n1; broken H-C in OCn1ncnn1 121.4, O-O in hydrogen peroxide (OO) 50.1; formed H-O in water (O) 118.6, C-O in OCn1nnc(O)n1 121.9; ΔH 171.5 - 240.5 = -69.0 kcal/mol

COCSCc1ccccc1 + hydrogen ([H][H]) → benzene (c1ccccc1) + COCSC; broken C-C in COCSCc1ccccc1 97.3, H-H in hydrogen ([H][H]) 104.1; formed C-H in benzene (c1ccccc1) 112.6, C-H in COCSC 94.6; ΔH 201.4 - 207.2 = -5.8 kcal/mol

CSSCCl + bromine (BrBr) → hydrogen bromide (Br) + ClCSSCBr; broken H-C in CSSCCl 96.2, Br-Br in bromine (BrBr) 46.0; formed H-Br in hydrogen bromide (Br) 87.2, C-Br in ClCSSCBr 63.4; ΔH 142.2 - 150.6 = -8.4 kcal/mol